Conformers, computed (gas phase, atoms numbered as in the SMILES, hydrogens last, machine-learned potential, ±0.004 eV):

C=C[C@H](N/C=C\P(C)C)[N+](=O)[O-]

| conformer | shape | relative energy (eV) |
| --- | --- | --- |
| 1 | C1-C2-C3-N4 -13°; C2-C3-N4-C5 169°; C3-N4-C5-C6 146°; C5-C6-P7-C8 -121°; C2-C3-N10-O11 -76° | 0.000 |
| 2 | C1-C2-C3-N4 -13°; C2-C3-N4-C5 170°; C3-N4-C5-C6 141°; C5-C6-P7-C8 144°; C2-C3-N10-O11 -76° | 0.000 |
| 3 | C1-C2-C3-N4 -135°; C2-C3-N4-C5 175°; C3-N4-C5-C6 146°; C5-C6-P7-C8 134°; C2-C3-N10-O11 -94° | 0.037 |
| 4 | C1-C2-C3-N4 -24°; C2-C3-N4-C5 -63°; C3-N4-C5-C6 -152°; C5-C6-P7-C8 -125°; C2-C3-N10-O11 -146° | 0.119 |
| 5 | C1-C2-C3-N4 -15°; C2-C3-N4-C5 171°; C3-N4-C5-C6 -46°; C5-C6-P7-C8 -165°; C2-C3-N10-O11 -72° | 0.158 |

C=C[C@H](N/C=C/P(C)C)[Si](C)(C)C

| conformer | shape | relative energy (eV) |
| --- | --- | --- |
| 1 | C1-C2-C3-N4 -144°; C2-C3-N4-C5 76°; C3-N4-C5-C6 -12°; C5-C6-P7-C8 -131°; C2-C3-Si10-C11 170° | 0.000 |
| 2 | C1-C2-C3-N4 -136°; C2-C3-N4-C5 62°; C3-N4-C5-C6 154°; C5-C6-P7-C8 133°; C2-C3-Si10-C11 50° | 0.049 |
| 3 | C1-C2-C3-N4 -135°; C2-C3-N4-C5 146°; C3-N4-C5-C6 13°; C5-C6-P7-C8 -126°; C2-C3-Si10-C11 49° | 0.051 |

C=C[C@H](N/C=C\P(C)C)[Si](C)(C)C

| conformer | shape | relative energy (eV) |
| --- | --- | --- |
| 1 | C1-C2-C3-N4 13°; C2-C3-N4-C5 68°; C3-N4-C5-C6 -155°; C5-C6-P7-C8 -121°; C2-C3-Si10-C11 -167° | 0.000 |
| 2 | C1-C2-C3-N4 14°; C2-C3-N4-C5 78°; C3-N4-C5-C6 155°; C5-C6-P7-C8 122°; C2-C3-Si10-C11 -172° | 0.036 |
| 3 | C1-C2-C3-N4 -131°; C2-C3-N4-C5 61°; C3-N4-C5-C6 -152°; C5-C6-P7-C8 138°; C2-C3-Si10-C11 -51° | 0.058 |
| 4 | C1-C2-C3-N4 -136°; C2-C3-N4-C5 -68°; C3-N4-C5-C6 -149°; C5-C6-P7-C8 138°; C2-C3-Si10-C11 -68° | 0.155 |
| 5 | C1-C2-C3-N4 11°; C2-C3-N4-C5 69°; C3-N4-C5-C6 -163°; C5-C6-P7-C8 -50°; C2-C3-Si10-C11 -45° | 0.174 |